Effects of one substituent, calculated (isolated molecules, 298.15 K, machine-learned potential, ±0.5 kcal/mol)

Bond dissociation enthalpy:

| substituent | molecule | product | bond dissociation enthalpy (kcal/mol) |
| --- | --- | --- | --- |
| phenyl | COC(=O)COCc1ccccc1 | COC(=O)C[O] + [CH2]c1ccccc1 | 75.0 |
| formyl | COC(=O)COCC=O | COC(=O)C[O] + [CH2]C=O | 78.3 |
| acetyl | COC(=O)COCC(C)=O | COC(=O)C[O] + [CH2]C(C)=O | 80.4 |
| methylthio | COC(=O)COCSC | COC(=O)C[O] + [CH2]SC | 81.1 |
| carboxy | COC(=O)COCC(=O)O | COC(=O)C[O] + [CH2]C(=O)O | 81.4 |
| methoxycarbonyl | COC(=O)COCC(=O)OC | [CH2]C(=O)OC + COC(=O)C[O] | 81.5 |
| dimethylamino | COC(=O)COCN(C)C | COC(=O)C[O] + [CH2]N(C)C | 83.5 |
| cyclopropyl | COC(=O)COCC1CC1 | COC(=O)C[O] + [CH2]C1CC1 | 84.7 |
| amino | COC(=O)COCN | COC(=O)C[O] + [CH2]N | 85.8 |
| trifluoromethyl | COC(=O)COCC(F)(F)F | COC(=O)C[O] + [CH2]C(F)(F)F | 87.0 |
| methyl | CCOCC(=O)OC | [CH2]C + COC(=O)C[O] | 87.6 |
| ethyl | CCCOCC(=O)OC | [CH2]CC + COC(=O)C[O] | 87.9 |
| isopropyl | COC(=O)COCC(C)C | COC(=O)C[O] + [CH2]C(C)C | 88.3 |
| bromo | COC(=O)COCBr | COC(=O)C[O] + [CH2]Br | 88.9 |
| tert-butyl | COC(=O)COCC(C)(C)C | COC(=O)C[O] + [CH2]C(C)(C)C | 88.9 |
| aminomethyl | COC(=O)COCCN | COC(=O)C[O] + [CH2]CN | 89.0 |
| methylsulfonyl | COC(=O)COCS(C)(=O)=O | COC(=O)C[O] + [CH2]S(C)(=O)=O | 89.4 |
| methoxy | COCOCC(=O)OC | [CH2]OC + COC(=O)C[O] | 90.6 |
| phenoxy | COC(=O)COCOc1ccccc1 | COC(=O)C[O] + [CH2]Oc1ccccc1 | 91.2 |
| fluoro | COC(=O)COCF | COC(=O)C[O] + [CH2]F | 95.7 |

| substituent | molecule | product | bond dissociation enthalpy (kcal/mol) |
| --- | --- | --- | --- |
| phenyl | Fc1ccc(-c2ccc(-c3ccccc3)s2)cc1 | Fc1ccc(-c2c[c]c(-c3ccccc3)s2)cc1 + [H] | 115.0 |
| isopropyl | CC(C)c1ccc(-c2ccc(F)cc2)s1 | CC(C)c1[c]cc(-c2ccc(F)cc2)s1 + [H] | 115.2 |
| cyclobutyl | Fc1ccc(-c2ccc(C3CCC3)s2)cc1 | Fc1ccc(-c2c[c]c(C3CCC3)s2)cc1 + [H] | 115.3 |
| 2-hydroxyethyl | OCCc1ccc(-c2ccc(F)cc2)s1 | OCCc1[c]cc(-c2ccc(F)cc2)s1 + [H] | 115.5 |
| H | Fc1ccc(-c2cccs2)cc1 (2-(4-fluorophenyl)thiophene) | Fc1ccc(-c2c[c]cs2)cc1 + [H] | 115.5 |
| propargyl | C#CCc1ccc(-c2ccc(F)cc2)s1 | C#CCc1[c]cc(-c2ccc(F)cc2)s1 + [H] | 115.5 |
| cyano | N#Cc1ccc(-c2ccc(F)cc2)s1 | N#Cc1[c]cc(-c2ccc(F)cc2)s1 + [H] | 117.0 |

Deprotonation enthalpy:

| substituent | molecule | product | deprotonation enthalpy (kcal/mol) |
| --- | --- | --- | --- |
| formyl | O=CCC(=O)NC[SiH3] | O=C[CH-]C(=O)NC[SiH3] | 335.5 |
| 2-thienyl | O=C(Cc1cccs1)NC[SiH3] | O=C([CH-]c1cccs1)NC[SiH3] | 355.6 |
| mercapto | O=C(CS)NC[SiH3] | O=C([CH-]S)NC[SiH3] | 359.6 |
| bromo | O=C(CBr)NC[SiH3] | O=C([CH-]Br)NC[SiH3] | 363.4 |
| acetoxy | CC(=O)OCC(=O)NC[SiH3] | CC(=O)O[CH-]C(=O)NC[SiH3] | 367.8 |
| H | CC(=O)NC[SiH3] | [CH2-]C(=O)NC[SiH3] | 373.6 |